## Bonds broken and formed (calculated, isolated molecules, 298.15 K, bond dissociation enthalpies in kcal/mol, machine-learned potential, ±0.5 kcal/mol)

OCC(S)CC(F)(F)F + Br (hydrogen bromide) -> OCC(Br)CC(F)(F)F + S (hydrogen sulfide); broken C-S in OCC(S)CC(F)(F)F 73.8, Br-H in Br (hydrogen bromide) 87.2; formed C-Br in OCC(Br)CC(F)(F)F 70.3, S-H in S (hydrogen sulfide) 90.9; ΔH 161.0 - 161.2 = -0.2 kcal/mol

CN(C)C1CN1 + F (hydrogen fluoride) -> FC1CN1 + CNC (dimethylamine); broken C-N in CN(C)C1CN1 88.6, F-H in F (hydrogen fluoride) 136.3; formed C-F in FC1CN1 120.5, N-H in CNC (dimethylamine) 93.8; ΔH 224.9 - 214.3 = 10.6 kcal/mol